Conformers, computed (isolated molecules, atoms numbered as in the SMILES, hydrogens last, machine-learned potential, ±0.1 kcal/mol)

COC(=O)c1c(P(C)C)oc2c(C(C)(C)C)c(O)cc(C)c12

conformer	shape	energy above the lowest (kcal/mol)
1	C1-O2-C3-O4 6°; O2-C3-C5-C6 34°; C5-C6-P7-C8 166°; C11-C12-C13-C14 119°; C12-C17-O18-H41 -180°	0.00
2	C1-O2-C3-O4 5°; O2-C3-C5-C6 29°; C5-C6-P7-C8 170°; C11-C12-C13-C14 179°; C12-C17-O18-H41 180°	0.49
3	C1-O2-C3-O4 -1°; O2-C3-C5-C6 151°; C5-C6-P7-C8 -176°; C11-C12-C13-C14 0°; C12-C17-O18-H41 180°	0.60
4	C1-O2-C3-O4 -2°; O2-C3-C5-C6 -23°; C5-C6-P7-C8 -67°; C11-C12-C13-C14 0°; C12-C17-O18-H41 180°	0.98
5	C1-O2-C3-O4 -1°; O2-C3-C5-C6 153°; C5-C6-P7-C8 84°; C11-C12-C13-C14 -179°; C12-C17-O18-H41 -180°	1.04

CP(C)[C@@]12CCCC[C@@H]1CC2

conformer	shape	energy above the lowest (kcal/mol)
1	C1-P2-C4-C5 -179°; P2 on C4 axial; C11 on C4 axial; C10 on C9 axial	0.00
2	C1-P2-C4-C5 63°; P2 on C4 axial; C11 on C4 axial; C10 on C9 axial	0.90
3	C1-P2-C4-C5 168°	1.95
4	C1-P2-C4-C5 -176°	2.27
5	C1-P2-C4-C5 57°	3.64

CP(C)[C@@]12CCCC[C@H]1CC2

conformer	shape	energy above the lowest (kcal/mol)
1	C1-P2-C4-C5 177°; P2 on C4 axial; C11 on C4 equatorial; C10 on C9 equatorial	0.00
2	C1-P2-C4-C5 -33°; P2 on C4 axial; C11 on C4 equatorial; C10 on C9 equatorial	1.12
3	C1-P2-C4-C5 77°	2.73
4	C1-P2-C4-C5 -161°; P2 on C4 axial; C11 on C4 equatorial; C10 on C9 equatorial	4.91
5	C1-P2-C4-C5 -164°	7.03

CP(C)CSC(=O)Cc1ccc([N+](=O)[O-])cc1

conformer	shape	energy above the lowest (kcal/mol)
1	C1-P2-C4-S5 -171°; P2-C4-S5-C6 102°; C4-S5-C6-O7 8°; S5-C6-C8-C9 97°; C6-C8-C9-C10 -101°	0.00
2	C1-P2-C4-S5 -71°; P2-C4-S5-C6 101°; C4-S5-C6-O7 7°; S5-C6-C8-C9 98°; C6-C8-C9-C10 79°	0.02
3	C1-P2-C4-S5 50°; P2-C4-S5-C6 166°; C4-S5-C6-O7 2°; S5-C6-C8-C9 104°; C6-C8-C9-C10 70°	1.24
4	C1-P2-C4-S5 54°; P2-C4-S5-C6 -159°; C4-S5-C6-O7 3°; S5-C6-C8-C9 100°; C6-C8-C9-C10 70°	1.25
5	C1-P2-C4-S5 177°; P2-C4-S5-C6 -163°; C4-S5-C6-O7 -2°; S5-C6-C8-C9 -104°; C6-C8-C9-C10 -70°	1.56

CNCn1c(C(N)=O)nnc1[C@@H](O)B(O)O

conformer	shape	energy above the lowest (kcal/mol)
1	C1-N2-C3-N4 -81°; N2-C3-N4-C5 127°; N4-C5-C6-N7 -179°; C5-C6-N7-H23 -1°; N10-C11-C12-O13 120°; hydrogen bond O16-H···O13 2.18 Å	0.00
2	C1-N2-C3-N4 -83°; N2-C3-N4-C5 121°; N4-C5-C6-N7 -178°; C5-C6-N7-H23 -2°; N10-C11-C12-O13 131°; hydrogen bond O16-H···O13 2.21 Å	0.74
3	C1-N2-C3-N4 60°; N2-C3-N4-C5 -94°; N4-C5-C6-N7 179°; C5-C6-N7-H23 178°; N10-C11-C12-O13 -132°; hydrogen bond O15-H···N10 1.91 Å	1.43
4	C1-N2-C3-N4 -171°; N2-C3-N4-C5 -81°; N4-C5-C6-N7 -171°; C5-C6-N7-H23 -173°; N10-C11-C12-O13 -115°; hydrogen bond O13-H···O16 2.23 Å	5.47
5	C1-N2-C3-N4 -57°; N2-C3-N4-C5 -64°; N4-C5-C6-N7 -177°; C5-C6-N7-H23 -1°; N10-C11-C12-O13 120°; hydrogen bond N2-H···O8 2.15 Å; hydrogen bond O13-H···O16 2.18 Å	5.59

CC[C@@]1(F)CCN[C@@H]1C(=O)N(C)c1cccnc1

conformer	shape	energy above the lowest (kcal/mol)
1	C1-C2-C3-F4 175°; N7-C8-C9-O10 -12°; C8-C9-N11-C12 174°; C9-N11-C13-C14 109°	0.00
2	C1-C2-C3-F4 -176°; N7-C8-C9-O10 -22°; C8-C9-N11-C12 173°; C9-N11-C13-C14 105°; hydrogen bond N7-H···O10 2.06 Å	0.22
3	C1-C2-C3-F4 58°; N7-C8-C9-O10 -26°; C8-C9-N11-C12 174°; C9-N11-C13-C14 103°	0.47
4	C1-C2-C3-F4 176°; N7-C8-C9-O10 -20°; C8-C9-N11-C12 174°; C9-N11-C13-C14 133°; hydrogen bond N7-H···O10 2.17 Å	1.16
5	C1-C2-C3-F4 -179°; N7-C8-C9-O10 -20°; C8-C9-N11-C12 10°; C9-N11-C13-C14 47°	3.79